Conformers, calculated (isolated molecules, atoms numbered as in the SMILES, hydrogens last, from a machine-learned potential, ±0.1 kcal/mol)

O=Cc1nc2cc(B(O)O)nnc2[nH]1

conformer	shape	relative energy (kcal/mol)
1	O1-C2-C3-N4 180°; C6-C7-B8-O9 0°; C7-B8-O9-H17 180°; C7-B8-O10-H18 0°; hydrogen bond O10-H···N11 2.23 Å	0.00
2	O1-C2-C3-N4 -180°; C6-C7-B8-O9 0°; C7-B8-O9-H17 0°; C7-B8-O10-H18 0°; hydrogen bond O10-H···N11 2.18 Å	4.18

O=Cc1nc2cnccc2s1

conformer	shape	relative energy (kcal/mol)
1	O1-C2-C3-N4 -180°	0.00
2	O1-C2-C3-N4 0°	4.80

O=Cc1nc2nc(OC(=O)n3cccn3)ccc2[nH]1

conformer	shape	relative energy (kcal/mol)
1	O1-C2-C3-N4 180°; N6-C7-O8-C9 -77°; C7-O8-C9-O10 -8°; O8-C9-N11-C12 179°	0.00
2	O1-C2-C3-N4 -179°; N6-C7-O8-C9 25°; C7-O8-C9-O10 -127°; O8-C9-N11-C12 -173°	0.75
3	O1-C2-C3-N4 -179°; N6-C7-O8-C9 -125°; C7-O8-C9-O10 -2°; O8-C9-N11-C12 -5°	0.76

O=Cc1ncc(C(=O)O)[nH]1

conformer	shape	relative energy (kcal/mol)
1	O1-C2-C3-N4 -180°; C5-C6-C7-O8 -180°; C6-C7-O9-H13 -180°	0.00
2	O1-C2-C3-N4 -180°; C5-C6-C7-O8 0°; C6-C7-O9-H13 180°	0.98

O=Cc1ncc(C(F)(F)F)c(O)c1Cl

conformer	shape	relative energy (kcal/mol)
1	O1-C2-C3-N4 -180°; C5-C6-C7-F8 120°; C6-C11-O12-H17 -180°	0.00
2	O1-C2-C3-N4 1°; C5-C6-C7-F8 0°; C6-C11-O12-H17 180°	3.34
3	O1-C2-C3-N4 -3°; C5-C6-C7-F8 -19°; C6-C11-O12-H17 -9°	5.04

O=Cc1ncc([C@H](O)N2CCCCC2)nn1

conformer	shape	relative energy (kcal/mol)
1	O1-C2-C3-N4 2°; C5-C6-C7-O8 -180°; C6-C7-O8-H20 -5°; C6-C7-N9-C10 -167°; C7 on N9 equatorial; hydrogen bond O8-H···N15 2.02 Å	0.00
2	O1-C2-C3-N4 -180°; C5-C6-C7-O8 -180°; C6-C7-O8-H20 -4°; C6-C7-N9-C10 -167°; C7 on N9 equatorial; hydrogen bond O8-H···N15 2.01 Å	1.12
3	O1-C2-C3-N4 -180°; C5-C6-C7-O8 23°; C6-C7-O8-H20 -169°; C6-C7-N9-C10 -81°; C7 on N9 equatorial	2.51
4	O1-C2-C3-N4 -2°; C5-C6-C7-O8 -156°; C6-C7-O8-H20 -23°; C6-C7-N9-C10 -73°; C7 on N9 equatorial; hydrogen bond O8-H···N15 2.07 Å	3.94
5	O1-C2-C3-N4 -177°; C5-C6-C7-O8 -155°; C6-C7-O8-H20 -24°; C6-C7-N9-C10 58°; C7 on N9 equatorial; hydrogen bond O8-H···N15 2.07 Å	5.01